**Computed tautomers (isolated molecules, 298.15 K, ±2 kJ/mol)**

| tautomer A | tautomer B | ΔH (A to B) (kJ/mol) | ΔG (A to B) (kJ/mol) |
| --- | --- | --- | --- |
| CN(C)c1ncc(F)[nH]1 | CN(C)c1nc(F)c[nH]1 | -21 | -21 |
| OC([SiH3])=C(O)Cc1ccc(Cl)cc1 | O=C(Cc1ccc(Cl)cc1)C(O)[SiH3] | -44 | -40 |
| O=C([SiH3])C(O)Cc1ccc(Cl)cc1 | O=C(Cc1ccc(Cl)cc1)C(O)[SiH3] | -22 | -21 |
| OC(=Cc1ccc(Cl)cc1)C(O)[SiH3] | O=C(Cc1ccc(Cl)cc1)C(O)[SiH3] | -41 | -39 |